Geometry (calculated, isolated molecules, Å, at the energy minimum)

50
C18H26FN3OS
C -2.476 -3.232 4.311
H -3.531 0.090 -1.461
C -1.229 -0.254 -0.141
H 0.953 3.022 -2.698
O -4.991 0.027 -0.114
H 0.655 -2.314 0.256
S 0.104 0.178 1.027
F -3.773 -1.754 -0.722
H -5.125 -0.256 0.805
C -3.746 -0.381 -0.501
C 2.710 0.599 0.602
C 1.391 0.655 -0.174
H 3.406 2.752 -2.400
H 4.053 0.311 -3.441
H 1.374 -0.126 -0.933
H -1.032 -2.183 2.195
H -2.757 2.042 0.010
N -4.037 -1.735 3.364
H -1.686 -1.796 -1.637
H 5.341 1.048 -1.648
H 2.926 -0.443 0.848
H -1.996 1.728 1.574
C 2.797 1.949 -2.824
H -1.187 0.513 -0.923
H -1.904 -4.770 5.869
H 2.698 -0.179 -2.474
C 3.466 0.591 -2.565
C 1.354 2.074 -2.332
H 2.559 1.117 1.555
H 0.018 -3.387 -1.116
C -0.058 -2.475 -0.542
N -4.039 -0.906 2.374
C -2.035 -1.840 2.358
C -1.008 -1.585 -0.821
C -2.794 1.419 0.906
N -2.808 -2.315 3.374
C -2.625 -0.058 0.520
H 0.763 1.287 -2.811
H 4.741 1.213 0.640
H -3.751 1.580 1.391
H 1.647 2.798 -0.305
C -2.169 -4.049 5.136
H 0.038 2.253 -0.672
C 1.092 2.014 -0.825
C -2.831 -0.930 1.723
H 3.723 2.283 -0.276
C 3.921 1.227 -0.081
C 4.410 0.554 -1.359
H 2.778 2.129 -3.900
H 4.671 -0.485 -1.141

Structure: C#Cn1cc([C@](C)([C@H](O)F)[C@H](C=C)SC2CCCCCCC2)nn1

50
C18H26FN3OS
H -0.706 4.296 -0.894
H 2.424 2.323 -0.475
F -0.149 -4.222 2.809
C -2.260 -3.493 -2.217
C -1.507 3.641 -1.237
H 0.298 -3.621 -1.174
C 0.308 3.116 -3.011
H 1.097 -0.558 3.929
O -0.958 -2.245 3.546
N -2.544 -2.431 -0.129
N -1.777 -2.133 0.869
C -0.496 -2.556 0.636
H 0.707 4.126 -2.874
N -1.755 -3.060 -1.038
H 2.199 2.191 -2.730
C -2.694 -3.883 -3.267
H -3.086 -4.227 -4.191
H -1.776 2.975 0.797
S 1.429 -0.106 0.205
H 0.623 1.904 1.184
H -2.807 2.184 -0.369
H 3.307 0.394 3.917
H 3.339 0.366 2.062
C 0.588 -2.305 1.640
H 2.225 -2.651 0.264
C 0.129 -2.872 3.000
H -1.335 0.562 0.430
H -1.620 2.155 -2.813
H 2.663 -2.792 1.965
C 1.598 -0.380 2.982
H 1.106 3.458 -0.550
C 0.565 1.508 0.166
C 0.786 -0.764 1.772
H -1.621 -2.124 2.848
H 0.394 2.899 -4.079
C 1.215 2.140 -2.261
C -1.180 3.143 -2.653
H 0.870 1.114 -2.414
C 2.818 0.153 2.984
H -1.665 3.802 -3.375
C 1.376 2.423 -0.758
H -2.398 4.270 -1.279
C 1.882 -3.004 1.236
H -0.915 0.850 -1.228
C -0.891 1.304 -0.236
C -1.787 2.540 -0.206
H -0.212 -0.340 1.897
H 0.937 -2.829 3.727
H 1.732 -4.081 1.188
C -0.474 -3.159 -0.589

Structure: C#Cn1cc([C@](C)([C@@H](O)F)[C@@H](C=C)SC2CCCCCCC2)nn1

50
C18H26FN3OS
N -0.694 -2.637 -3.366
H -1.152 -1.244 0.267
H 1.107 4.726 2.697
H 1.209 -4.032 -1.972
H -0.286 3.415 -1.068
C -0.595 -0.616 -2.484
H -1.224 -4.291 -2.575
C -0.980 2.086 0.444
H -1.955 -1.967 2.390
H -0.183 3.577 2.594
H -1.812 2.724 0.758
C -0.141 -2.701 -0.938
S 1.142 -0.515 0.204
H 1.682 4.352 0.317
H 2.295 1.822 0.767
F -2.453 -3.127 -0.620
H 2.798 3.174 2.730
N -0.972 -1.828 -4.333
H 2.820 0.899 2.140
C 1.211 -3.409 -1.081
H 0.797 -0.119 2.522
C 0.703 4.066 0.711
H 0.068 4.948 0.601
O -1.293 -4.732 -1.712
N -0.913 -0.578 -3.808
H 2.017 -2.683 -1.161
H 0.914 2.287 -0.525
H -0.475 0.277 -1.902
H 0.862 -3.014 1.776
H -1.346 0.376 1.681
C 0.124 2.947 -0.170
H -1.384 1.459 -0.354
H -0.876 -3.002 3.479
H 1.555 2.390 3.669
C -0.457 -1.948 -2.203
H -0.709 1.714 2.569
C 0.779 0.537 1.649
C -0.607 1.178 1.625
C 1.811 2.712 2.656
H -1.069 -4.300 0.211
C -1.226 -3.785 -0.734
C -1.346 1.495 -5.235
C 0.813 3.793 2.212
H -1.526 2.356 -5.830
H 1.405 -4.050 -0.222
C -1.015 -2.483 2.542
C -0.072 -2.492 1.601
C -1.143 0.516 -4.571
C -0.194 -1.764 0.298
C 1.984 1.487 1.756

Structure: C#Cn1cc([C@@](C)([C@@H](C=C)SC2CCCCCCC2)[C@H](O)F)nn1

33
C13H9BrF3N5O2
C -0.700 -1.412 -1.107
C -4.118 -2.021 -0.510
N -0.107 0.574 0.261
N 1.955 3.887 2.318
H -2.049 -3.013 -1.909
C 0.610 -1.640 -1.691
C -0.416 1.566 1.136
C -2.354 -0.474 0.135
C 0.796 -2.798 -2.662
Br 2.127 6.678 2.007
C 1.130 -4.096 -1.969
C 0.760 2.417 1.467
C 2.304 5.049 3.060
C -1.853 -2.139 -1.316
H -6.251 -2.771 -0.406
F 2.199 -3.985 -1.182
H 0.841 0.487 -0.086
N 0.682 3.439 2.298
H 1.633 -2.553 -3.310
F 1.387 -5.053 -2.868
C -5.251 -2.419 -0.456
H -2.986 0.104 0.778
N -2.844 -1.575 -0.570
H -0.092 -2.970 -3.266
O 1.564 -0.923 -1.433
C 2.723 3.137 1.498
O -1.521 1.750 1.608
H 3.339 4.996 3.371
H 3.773 3.319 1.349
F 0.117 -4.534 -1.208
C -1.029 -0.359 -0.184
N 2.002 2.190 0.946
H 1.630 5.143 3.901

Structure: C#Cn1cc(NC(=O)c2ncn(CBr)n2)c(C(=O)CC(F)(F)F)c1

22
C10H7N3O2
C 1.957 -0.588 -3.812
N -1.245 2.427 2.566
C -1.009 0.234 1.997
C -0.635 2.345 1.398
N 1.122 -2.010 -2.329
O -0.128 -1.543 0.125
C -2.652 0.540 5.102
H -0.335 3.235 0.874
H 1.992 -2.805 -4.096
H 2.432 -0.201 -4.696
C 1.746 -1.924 -3.531
H 1.431 1.224 -2.611
H -1.113 -0.822 2.136
H -3.146 0.290 6.006
O 0.148 0.684 -0.183
C -2.095 0.836 4.079
H 0.833 -2.845 -1.851
C 1.438 0.156 -2.731
C 0.266 -0.616 -0.541
C 0.925 -0.754 -1.825
C -0.465 1.002 1.000
N -1.467 1.136 2.922

Structure: C#Cn1cc(OC(=O)c2ccc[nH]2)cn1

18
C6H8N3P
N 0.043 0.214 -1.185
N -1.005 0.778 -1.675
C -0.109 0.013 0.171
H 2.688 0.300 -0.344
H 0.626 -2.936 0.303
H 2.492 1.261 1.138
P 1.141 -0.755 1.241
C -1.341 0.493 0.521
C -3.086 1.539 -0.831
H -1.867 0.543 1.456
N -1.879 0.962 -0.636
H -5.106 2.505 -1.152
H 1.658 -2.006 -0.805
C 2.592 0.253 0.740
H 2.347 -2.764 0.652
C -4.159 2.053 -0.997
H 3.489 -0.195 1.166
C 1.475 -2.258 0.239

Structure: C#Cn1cc(P(C)C)nn1